**Conformers of CC(C)(C)C[P@@H]Oc1ccccc1 (computed, gas phase, atoms numbered as in the SMILES, hydrogens last, ±0.4 kJ/mol)**

conformer  shape                                                                    relative energy (kJ/mol)
1          C1-C2-C5-P6 62°; C2-C5-P6-O7 84°; C5-P6-O7-C8 45°; P6-O7-C8-C9 34°       0.0
2          C1-C2-C5-P6 -58°; C2-C5-P6-O7 91°; C5-P6-O7-C8 51°; P6-O7-C8-C9 60°      0.8
3          C1-C2-C5-P6 -54°; C2-C5-P6-O7 90°; C5-P6-O7-C8 -137°; P6-O7-C8-C9 -36°   1.2
4          C1-C2-C5-P6 -175°; C2-C5-P6-O7 91°; C5-P6-O7-C8 -127°; P6-O7-C8-C9 166°  1.8
5          C1-C2-C5-P6 175°; C2-C5-P6-O7 178°; C5-P6-O7-C8 -173°; P6-O7-C8-C9 160°  6.4